Geometry, calculated (gas phase, Å, at the energy minimum)

**OCSCC(F)(F)F, C3H5F3OS**

13
OCSCC(F)(F)F
O -0.212 1.247 1.996
C -1.164 0.732 1.102
S -0.763 1.027 -0.637
C 0.773 0.097 -0.744
C 0.582 -1.355 -1.105
F -0.006 -1.506 -2.292
F -0.160 -2.007 -0.203
F 1.767 -1.977 -1.165
H -0.132 2.191 1.833
H -2.151 1.179 1.234
H -1.225 -0.334 1.293
H 1.389 0.550 -1.517
H 1.302 0.157 0.206

Rotational constants (GHz): 3.029, 1.019, 0.927

**CC(=O)C[C@](N)(O)C[C@@H]1CO1, C7H13NO3**

24
CC(=O)C[C@](N)(O)C[C@@H]1CO1
C -0.457 1.447 -3.013
C -0.061 0.208 -2.260
O 0.457 -0.738 -2.826
C -0.337 0.211 -0.777
C 0.283 -0.958 -0.012
N 1.726 -0.852 -0.082
O -0.222 -2.191 -0.513
C -0.141 -0.939 1.453
C 0.203 0.331 2.170
C -0.599 0.798 3.297
O -0.728 1.415 2.013
H -1.454 1.772 -2.722
H -0.411 1.264 -4.082
H 0.233 2.250 -2.751
H -0.006 1.163 -0.360
H -1.422 0.187 -0.649
H 2.134 -1.653 0.383
H 2.023 -0.894 -1.049
H 0.010 -2.210 -1.449
H -1.216 -1.108 1.507
H 0.351 -1.782 1.945
H 1.239 0.643 2.115
H -0.147 1.421 4.057
H -1.457 0.215 3.606

Rotational constants (GHz): 1.797, 0.691, 0.566

**COC(=O)c1nc2cc(F)ccc2c2nnsc12, C11H6FN3O2S**

24
COC(=O)c1nc2cc(F)ccc2c2nnsc12
C 0.062 -4.398 -1.339
O 0.092 -3.121 -0.684
C -0.085 -2.091 -1.493
O -0.255 -2.167 -2.689
C -0.062 -0.766 -0.800
N 0.120 -0.702 0.490
C 0.132 0.526 1.101
C 0.335 0.548 2.498
C 0.351 1.757 3.135
F 0.543 1.799 4.459
C 0.173 2.976 2.464
C -0.024 2.968 1.105
C -0.046 1.747 0.405
C -0.241 1.641 -0.999
N -0.432 2.688 -1.868
N -0.581 2.301 -3.080
S -0.502 0.621 -3.266
C -0.249 0.393 -1.602
H 0.219 -5.126 -0.554
H -0.901 -4.547 -1.820
H 0.849 -4.454 -2.085
H 0.473 -0.377 3.035
H 0.196 3.895 3.030
H -0.164 3.889 0.557

Rotational constants (GHz): 0.571, 0.290, 0.192

**NC[C@H](O)/C=C\C(=O)B(O)O, C5H10BNO4**

21
NC[C@H](O)/C=C\C(=O)B(O)O
N -2.433 0.149 2.205
C -1.887 -0.274 0.914
C -1.190 0.934 0.291
O -2.099 2.017 0.216
C -0.730 0.636 -1.096
C 0.416 0.035 -1.460
C 1.474 -0.391 -0.532
O 1.304 -0.478 0.686
B 2.942 -0.763 -1.070
O 3.212 -0.729 -2.396
O 3.869 -1.111 -0.151
H -3.140 -0.495 2.529
H -1.701 0.165 2.903
H -2.719 -0.561 0.270
H -1.183 -1.105 0.976
H -0.333 1.191 0.921
H -2.598 1.972 1.042
H -1.421 0.957 -1.868
H 0.631 -0.099 -2.511
H 4.119 -0.976 -2.593
H 3.466 -1.075 0.724

Rotational constants (GHz): 2.396, 0.492, 0.434

**C[C@H]1CO[C@H](C(F)F)[C@H](Cl)C1, C7H11ClF2O**

22
C[C@H]1CO[C@H](C(F)F)[C@H](Cl)C1
C 1.690 -0.381 -2.211
C 1.139 -0.220 -0.804
C 0.596 1.185 -0.598
O 0.039 1.357 0.697
C -1.039 0.489 0.921
C -1.621 0.869 2.265
F -2.605 -0.013 2.584
F -2.191 2.093 2.182
C -0.631 -0.975 0.825
Cl 0.499 -1.404 2.153
C 0.029 -1.227 -0.521
H 2.085 -1.385 -2.360
H 2.495 0.328 -2.403
H 0.909 -0.215 -2.956
H 1.940 -0.375 -0.078
H 1.385 1.929 -0.685
H -0.170 1.402 -1.356
H -1.828 0.652 0.170
H -0.881 0.880 3.061
H -1.502 -1.608 0.968
H 0.407 -2.248 -0.564
H -0.746 -1.130 -1.290

Rotational constants (GHz): 1.449, 0.682, 0.537

**C[C@H]1CO[C@H](C(F)F)[C@@H](Cl)C1, C7H11ClF2O**

22
C[C@H]1CO[C@H](C(F)F)[C@@H](Cl)C1
C -2.474 1.347 0.126
C -1.258 0.490 0.441
C -1.181 -0.709 -0.487
O -0.042 -1.509 -0.212
C 1.159 -0.814 -0.428
C 2.291 -1.797 -0.210
F 2.157 -2.846 -1.054
F 2.253 -2.282 1.056
C 1.238 0.385 0.512
Cl 2.747 1.303 0.200
C 0.037 1.289 0.312
H -2.531 2.202 0.798
H -2.424 1.726 -0.896
H -3.395 0.775 0.230
H -1.336 0.109 1.464
H -1.151 -0.369 -1.531
H -2.041 -1.363 -0.362
H 1.225 -0.459 -1.466
H 3.267 -1.343 -0.372
H 1.300 0.029 1.538
H 0.067 2.109 1.029
H 0.093 1.727 -0.689

Rotational constants (GHz): 1.202, 0.729, 0.508